# Reaction enthalpies from bond strengths, computed (isolated molecules, 298.15 K, bond dissociation enthalpies in kJ/mol, machine-learned potential, ±1.8 kJ/mol)

CCCC=NC + N → CCN + CC=NC
Broken: C-C in CCCC=NC 324, N-H in N 449
Formed: C-N in CCN 356, C-H in CC=NC 380
ΔH = 773 - 736 = 37 kJ/mol